Geometry and vibrations of O=C(Oc1cnccn1)c1cccc2c1CCC2, C14H12N2O2 (computed, gas phase, Å, at the energy minimum)

30
O=C(Oc1cnccn1)c1cccc2c1CCC2
O -1.40 0.51 -0.62
C -0.23 0.66 -0.39
O 0.51 1.68 -0.93
C -0.15 2.60 -1.71
C -0.83 2.21 -2.87
N -1.40 3.11 -3.66
C -1.29 4.39 -3.28
C -0.61 4.75 -2.13
N -0.03 3.85 -1.33
C 0.60 -0.21 0.48
C 1.89 0.18 0.85
C 2.64 -0.62 1.71
C 2.11 -1.81 2.20
C 0.84 -2.20 1.82
C 0.07 -1.41 0.96
C -1.27 -2.05 0.71
C -1.04 -3.50 1.16
C 0.06 -3.42 2.24
H -0.90 1.17 -3.15
H -1.75 5.14 -3.91
H -0.53 5.79 -1.83
H 2.30 1.10 0.48
H 3.64 -0.31 1.99
H 2.69 -2.43 2.87
H -2.03 -1.56 1.32
H -1.59 -1.97 -0.32
H -1.95 -3.98 1.52
H -0.66 -4.08 0.32
H 0.67 -4.32 2.29
H -0.38 -3.26 3.23

Harmonic vibrations (cm^-1): 21, 33, 52, 75, 121, 151, 171, 204, 218, 258, 271, 388, 416, 428, 456, 470, 508, 528, 572, 585, 620, 637, 657, 705, 756, 764, 794, 817, 835, 852, 872, 887, 893, 933, 941, 943, 957, 988, 998, 1026, 1031, 1063, 1079, 1086, 1132, 1159, 1180, 1190, 1200, 1212, 1217, 1248, 1265, 1275, 1296, 1311, 1323, 1328, 1348, 1364, 1434, 1476, 1483, 1493, 1505, 1508, 1510, 1590, 1625, 1637, 1646, 1790, 3030, 3042, 3055, 3097, 3116, 3127, 3179, 3188, 3199, 3204, 3209, 3223
Zero-point energy: 618.9 kJ/mol
Entropy at 298.15 K (vibrations below 60 cm^-1 counted as 60): 501.3 J/(mol K)
Rotational constants (GHz): 1.175, 0.211, 0.185